Calculated positions (Å), relaxed molecules. Atoms in the order of the SMILES, hydrogens last

# C#C/C=C\C(=C)c1ccco1

C1: at (1.05, 0.06, -3.94)
C2: at (1.49, 0.08, -2.82)
C3: at (2.08, 0.09, -1.52)
C4: at (1.44, 0.27, -0.35)
C5: at (0.01, 0.54, -0.16)
C6: at (-0.71, 1.31, -0.99)
C7: at (-0.57, -0.06, 1.04)
C8: at (-0.09, -0.97, 1.94)
C9: at (-1.14, -1.18, 2.89)
C10: at (-2.16, -0.38, 2.50)
O11: at (-1.84, 0.31, 1.38)
H12: at (0.65, 0.04, -4.92)
H13: at (3.15, -0.09, -1.50)
H14: at (2.04, 0.20, 0.54)
H15: at (-1.76, 1.48, -0.80)
H16: at (-0.26, 1.77, -1.85)
H17: at (0.87, -1.44, 1.91)
H18: at (-1.12, -1.83, 3.74)
H19: at (-3.14, -0.20, 2.90)

Angles: C1–C2–C3 177°, C2–C3–C4 127°, C3–C4–C5 127°, C4–C5–C6 123°, C4–C5–C7 115°, C6–C5–C7 122°, C5–C7–C8 132°, C5–C7–O11 118°, C8–C7–O11 110°, C7–C8–C9 106°, C8–C9–C10 106°, C9–C10–O11 111°, C7–O11–C10 107°

C3=C4 Z: C2 and C5 on the same side

# CC(=O)CC(=O)C[C@H](O)c1ccccc1

C1: at (-3.39, -0.51, 3.46)
C2: at (-2.57, -0.60, 2.21)
O3: at (-2.88, -0.02, 1.19)
C4: at (-1.32, -1.46, 2.29)
C5: at (-0.71, -1.69, 0.92)
O6: at (-0.89, -2.74, 0.35)
C7: at (0.11, -0.57, 0.34)
C8: at (0.43, -0.77, -1.14)
O9: at (1.20, -1.95, -1.33)
C10: at (1.21, 0.41, -1.67)
C11: at (0.54, 1.61, -1.90)
C12: at (1.24, 2.73, -2.34)
C13: at (2.61, 2.66, -2.55)
C14: at (3.28, 1.46, -2.32)
C15: at (2.58, 0.34, -1.88)
H16: at (-3.83, -1.49, 3.67)
H17: at (-2.76, -0.26, 4.32)
H18: at (-4.18, 0.22, 3.34)
H19: at (-0.61, -0.95, 2.94)
H20: at (-1.56, -2.42, 2.74)
H21: at (1.04, -0.51, 0.91)
H22: at (-0.43, 0.37, 0.49)
H23: at (-0.51, -0.85, -1.69)
H24: at (0.64, -2.67, -1.01)
H25: at (-0.53, 1.67, -1.74)
H26: at (0.71, 3.66, -2.52)
H27: at (3.16, 3.53, -2.89)
H28: at (4.34, 1.39, -2.49)
H29: at (3.09, -0.60, -1.72)

Angles: C1–C2–O3 122°, C1–C2–C4 116°, O3–C2–C4 122°, C2–C4–C5 112°, C4–C5–O6 120°, C4–C5–C7 117°, O6–C5–C7 123°, C5–C7–C8 113°, C7–C8–O9 111°, C7–C8–C10 110°, O9–C8–C10 109°, C8–C10–C11 119°, C8–C10–C15 122°, C11–C10–C15 120°, C10–C11–C12 120°, C11–C12–C13 120°, C12–C13–C14 120°, C13–C14–C15 120°, C10–C15–C14 120°

C8 [C@H]: H23, O9, C10 anticlockwise seen from C7

# CC(=O)ONC(=O)Nc1ccc(F)cc1

C1: at (2.52, 3.39, -0.38)
C2: at (1.04, 3.30, -0.53)
O3: at (0.21, 4.02, -0.06)
O4: at (0.71, 2.23, -1.33)
N5: at (-0.70, 2.07, -1.49)
C6: at (-1.22, 0.96, -0.78)
O7: at (-2.41, 0.93, -0.54)
N8: at (-0.31, -0.02, -0.51)
C9: at (-0.55, -1.27, 0.09)
C10: at (0.55, -2.12, 0.22)
C11: at (0.40, -3.37, 0.81)
C12: at (-0.85, -3.75, 1.25)
F13: at (-0.99, -4.96, 1.82)
C14: at (-1.95, -2.92, 1.13)
C15: at (-1.80, -1.67, 0.55)
H16: at (2.78, 4.37, -0.01)
H17: at (3.02, 3.20, -1.33)
H18: at (2.85, 2.64, 0.33)
H19: at (-1.14, 2.92, -1.16)
H20: at (0.63, 0.17, -0.81)
H21: at (1.52, -1.81, -0.14)
H22: at (1.24, -4.04, 0.91)
H23: at (-2.91, -3.26, 1.49)
H24: at (-2.65, -1.01, 0.44)

Angles: C1–C2–O3 128°, C1–C2–O4 110°, O3–C2–O4 122°, C2–O4–N5 113°, O4–N5–C6 113°, N5–C6–O7 119°, N5–C6–N8 115°, O7–C6–N8 127°, C6–N8–C9 127°, N8–C9–C10 116°, N8–C9–C15 123°, C10–C9–C15 120°, C9–C10–C11 120°, C10–C11–C12 119°, C11–C12–F13 119°, C11–C12–C14 122°, F13–C12–C14 120°, C12–C14–C15 119°, C9–C15–C14 120°